# Calculated enthalpies of isomers (isolated molecules, 298.15 K)

## C16H22F3NO2 (±4 kJ/mol)

{"isomer": "CCOC[C@H](c1cccc(NC(F)(F)F)c1)[C@H]1CCCOC1", "enthalpy_above_the_lowest_of_these_kj_per_mol": 0.0}
{"isomer": "C#C[C@]1(OC(F)(F)F)CC[C@H]([C@@H](O)[C@@H]2C[C@H]3CNCC[C@H]32)C1", "enthalpy_above_the_lowest_of_these_kj_per_mol": 214.9}

## C6H10O3S (±0.8 kJ/mol)

{"isomer": "COC(=O)[C@H]1C[C@@H](S)CO1", "enthalpy_above_the_lowest_of_these_kj_per_mol": 0.0}
{"isomer": "COC(=O)[C@H]1C[C@H](S)CO1", "enthalpy_above_the_lowest_of_these_kj_per_mol": 0.4}

## C8H16N2O2 (±0.9 kJ/mol)

{"isomer": "NN[C@H]1CC[C@H](C=O)CC[C@H]1O", "enthalpy_above_the_lowest_of_these_kj_per_mol": 0.0}
{"isomer": "NN[C@H]1CC[C@@H](C=O)CC[C@H]1O", "enthalpy_above_the_lowest_of_these_kj_per_mol": 3.0}
{"isomer": "NN[C@H]1CC[C@H](C=O)CC[C@@H]1O", "enthalpy_above_the_lowest_of_these_kj_per_mol": 3.0}
{"isomer": "NN[C@H]1CC[C@@H](C=O)CC[C@@H]1O", "enthalpy_above_the_lowest_of_these_kj_per_mol": 3.8}

## C19H20N4 (±1.4 kJ/mol)

{"isomer": "CCC(C)(C)c1ccnc(/C=C/c2cccc3cncnc23)n1", "enthalpy_above_the_lowest_of_these_kj_per_mol": 0.0}
{"isomer": "CCC(C)(C)c1ccnc(/C=C\\c2cccc3cncnc23)n1", "enthalpy_above_the_lowest_of_these_kj_per_mol": 12.7}